# Computed conformers (isolated molecules, atoms numbered as in the SMILES, hydrogens last, ±0.1 kcal/mol)

## COC/C(C)=C\[N+](=O)[O-]

conformer: shape | energy above the lowest (kcal/mol)
1: C1-O2-C3-C4 179°; O2-C3-C4-C5 -1°; C4-C6-N7-O8 -179° | 0.00
2: C1-O2-C3-C4 -81°; O2-C3-C4-C5 -28°; C4-C6-N7-O8 -158° | 1.16
3: C1-O2-C3-C4 -76°; O2-C3-C4-C5 -63°; C4-C6-N7-O8 154° | 1.77
4: C1-O2-C3-C4 68°; O2-C3-C4-C5 -122°; C4-C6-N7-O8 -146° | 4.26

## C#C[C@H]1N[C@H]1OC(F)(F)F

1: N4-C5-O6-C7 -86°; C5-O6-C7-F8 -59° | 0.00
2: N4-C5-O6-C7 173°; C5-O6-C7-F8 64° | 0.14
3: N4-C5-O6-C7 168°; C5-O6-C7-F8 -57° | 0.90

## C#C[C@H]1N[C@@H]1OC(F)(F)F

1: N4-C5-O6-C7 -158°; C5-O6-C7-F8 -178° | 0.00
2: N4-C5-O6-C7 -162°; C5-O6-C7-F8 61° | 1.45